Enthalpies of homolysis, computed (isolated molecules, 298.15 K, ±2 kJ/mol):

OC1CCCC(C(F)(F)F)N1:

| bond | radicals formed | enthalpy of homolysis (kJ/mol) |
| --- | --- | --- |
| C-O | [OH] + FC(F)(F)C1CCC[CH]N1 | 391.9 |
| C-C | OC1CCC[CH]N1 + F[C](F)F | 389.3 |
| C-F | OC1CCCC([C](F)F)N1 + [F] | 534.7 |
| O-H | [O]C1CCCC(C(F)(F)F)N1 + [H] | 443.1 |
| C-H | O[C]1CCCC(C(F)(F)F)N1 + [H] | 390.6 |
| C-H | OC1[CH]CCC(C(F)(F)F)N1 + [H] | 423.6 |
| C-H | OC1C[CH]CC(C(F)(F)F)N1 + [H] | 416.2 |
| C-H | OC1CC[CH]C(C(F)(F)F)N1 + [H] | 424.3 |
| C-H | OC1CCC[C](C(F)(F)F)N1 + [H] | 380.2 |
| N-H | OC1CCCC(C(F)(F)F)[N]1 + [H] | 402.9 |

CC(=O)NCSCc1ccc(Cl)cc1:

| bond | radicals formed | enthalpy of homolysis (kJ/mol) |
| --- | --- | --- |
| C-C | [CH3] + O=[C]NCSCc1ccc(Cl)cc1 | 373.1 |
| C-N | C[C]=O + [NH]CSCc1ccc(Cl)cc1 | 405.4 |
| C-N | CC([NH])=O + [CH2]SCc1ccc(Cl)cc1 | 380.3 |
| C-S | [CH2]NC(C)=O + [S]Cc1ccc(Cl)cc1 | 297.9 |
| C-S | CC(=O)NC[S] + [CH2]c1ccc(Cl)cc1 | 271.3 |
| C-C | [CH2]SCNC(C)=O + Clc1cc[c]cc1 | 412.3 |
| C-Cl | CC(=O)NCSCc1cc[c]cc1 + [Cl] | 406.0 |
| C-H | [CH2]C(=O)NCSCc1ccc(Cl)cc1 + [H] | 413.0 |
| N-H | CC(=O)[N]CSCc1ccc(Cl)cc1 + [H] | 449.3 |
| C-H | CC(=O)N[CH]SCc1ccc(Cl)cc1 + [H] | 378.6 |
| C-H | CC(=O)NCS[CH]c1ccc(Cl)cc1 + [H] | 355.0 |
| C-H | CC(=O)NCSCc1[c]cc(Cl)cc1 + [H] | 472.5 |
| C-H | CC(=O)NCSCc1c[c]c(Cl)cc1 + [H] | 477.6 |